## Conformers, computed (isolated molecules, atoms numbered as in the SMILES, hydrogens last, ±0.4 kJ/mol)

### CS(=O)(=O)C1CCSCC1

| conformer | shape | ΔE (kJ/mol) |
| --- | --- | --- |
| 1 | C1-S2-C5-C6 65°; S2 on C5 equatorial | 0.00 |
| 2 | C1-S2-C5-C6 173°; S2 on C5 equatorial | 2.04 |
| 3 | C1-S2-C5-C6 -57° | 18.41 |
| 4 | C1-S2-C5-C6 -177° | 18.87 |
| 5 | C1-S2-C5-C6 70° | 22.03 |

### CS(=O)(=O)[C@H]1CCSC[C@H]1NC=O

| conformer | shape | ΔE (kJ/mol) |
| --- | --- | --- |
| 1 | C1-S2-C5-C6 179°; C9-C10-N11-C12 -131°; C10-N11-C12-O13 2°; S2 on C5 equatorial; N11 on C10 axial | 0.00 |
| 2 | C1-S2-C5-C6 -48°; C9-C10-N11-C12 -127°; C10-N11-C12-O13 180°; S2 on C5 equatorial; N11 on C10 axial | 9.30 |
| 3 | C1-S2-C5-C6 69°; C9-C10-N11-C12 -68°; C10-N11-C12-O13 7°; S2 on C5 equatorial; N11 on C10 axial; hydrogen bond N11-H···O3 2.23 Å | 10.70 |
| 4 | C1-S2-C5-C6 139°; C9-C10-N11-C12 -143°; C10-N11-C12-O13 -166°; S2 on C5 axial; N11 on C10 equatorial | 17.28 |
| 5 | C1-S2-C5-C6 77°; C9-C10-N11-C12 -129°; C10-N11-C12-O13 176°; S2 on C5 equatorial; N11 on C10 axial | 20.00 |

### CS(=O)(=O)[C@H]1CCSC[C@@H]1SCC#N

| conformer | shape | ΔE (kJ/mol) |
| --- | --- | --- |
| 1 | C1-S2-C5-C6 141°; C9-C10-S11-C12 114°; C10-S11-C12-C13 -62°; S2 on C5 equatorial; S11 on C10 equatorial | 0.00 |
| 2 | C1-S2-C5-C6 148°; C9-C10-S11-C12 -45°; C10-S11-C12-C13 -64°; S2 on C5 equatorial; S11 on C10 equatorial | 2.42 |
| 3 | C1-S2-C5-C6 -83°; C9-C10-S11-C12 71°; C10-S11-C12-C13 60°; S2 on C5 equatorial; S11 on C10 equatorial | 6.33 |
| 4 | C1-S2-C5-C6 145°; C9-C10-S11-C12 120°; C10-S11-C12-C13 178°; S2 on C5 equatorial; S11 on C10 equatorial | 6.54 |
| 5 | C1-S2-C5-C6 38°; C9-C10-S11-C12 -87°; C10-S11-C12-C13 50°; S2 on C5 equatorial; S11 on C10 equatorial | 8.17 |

### CS(=O)(=O)[C@H]1CCSO1

| conformer | shape | ΔE (kJ/mol) |
| --- | --- | --- |
| 1 | C1-S2-C5-C6 -168° | 0.00 |
| 2 | C1-S2-C5-C6 -69° | 13.49 |
| 3 | C1-S2-C5-C6 74° | 20.59 |

### CS(=O)(=O)[C@H]1CCc2c(cccc2NC(=O)c2nnno2)C1

| conformer | shape | ΔE (kJ/mol) |
| --- | --- | --- |
| 1 | C1-S2-C5-C6 177°; C12-C13-N14-C15 -6°; C13-N14-C15-O16 0°; N14-C15-C17-N18 0°; hydrogen bond N14-H···N18 2.24 Å | 0.00 |
| 2 | C1-S2-C5-C6 68°; C12-C13-N14-C15 -3°; C13-N14-C15-O16 0°; N14-C15-C17-N18 0°; hydrogen bond N14-H···N18 2.24 Å | 0.77 |
| 3 | C1-S2-C5-C6 -58°; C12-C13-N14-C15 -9°; C13-N14-C15-O16 0°; N14-C15-C17-N18 1°; hydrogen bond N14-H···N18 2.24 Å | 2.13 |
| 4 | C1-S2-C5-C6 179°; C12-C13-N14-C15 7°; C13-N14-C15-O16 0°; N14-C15-C17-N18 -3°; hydrogen bond N14-H···N18 2.25 Å | 9.49 |

### CS(=O)(=O)[C@H]1CCc2nnc(C(F)(F)F)nc21

| conformer | shape | ΔE (kJ/mol) |
| --- | --- | --- |
| 1 | C1-S2-C5-C6 179°; N10-C11-C12-F13 3° | 0.00 |
| 2 | C1-S2-C5-C6 176°; N10-C11-C12-F13 -116° | 6.36 |
| 3 | C1-S2-C5-C6 73°; N10-C11-C12-F13 -40° | 18.20 |
| 4 | C1-S2-C5-C6 -80°; N10-C11-C12-F13 3° | 20.17 |